Enthalpies of isomers of C8H9N3O, computed (gas phase, 298.15 K, ±0.02 eV):

isomer	ΔH relative to the lowest isomer listed (eV)
NC(=O)c1ccnc(C2CC2)n1	0.000
CN(C)c1nc2cnccc2o1	0.290
O/N=C/c1cc2c(nn1)CCC2	2.346